Computed positions (Å), relaxed molecules. Atoms in the order of the SMILES, hydrogens last

CC(C)(C)C1=CCC[C@H]1CC(=O)O:

atom x y z
C1 0.494 -2.800 0.790
C2 -0.389 -1.576 0.561
C3 -1.328 -1.418 1.764
C4 -1.241 -1.814 -0.688
C5 0.442 -0.319 0.444
C6 1.743 -0.182 0.733
C7 2.201 1.250 0.650
C8 0.867 2.014 0.662
C9 -0.137 1.031 0.037
C10 -0.156 1.193 -1.484
C11 -0.841 2.457 -1.923
O12 -1.534 3.166 -1.240
O13 -0.610 2.717 -3.229
H14 -0.127 -3.691 0.883
H15 1.184 -2.949 -0.042
H16 1.077 -2.702 1.706
H17 -1.956 -2.304 1.868
H18 -1.983 -0.555 1.647
H19 -0.757 -1.291 2.684
H20 -0.619 -1.923 -1.578
H21 -1.820 -2.731 -0.567
H22 -1.946 -0.999 -0.852
H23 2.405 -0.992 1.003
H24 2.848 1.532 1.479
H25 2.768 1.431 -0.268
H26 0.902 2.969 0.141
H27 0.578 2.209 1.695
H28 -1.146 1.193 0.416
H29 0.859 1.192 -1.885
H30 -0.674 0.372 -1.981
H31 -1.106 3.519 -3.434

C1CC1[C@H]1COO1:

atom x y z
C1 -1.132 0.166 -1.344
C2 -1.872 0.309 -0.049
C3 -0.391 0.565 -0.094
C4 0.515 -0.428 0.527
C5 2.013 -0.314 0.352
O6 2.172 -0.484 1.777
O7 0.712 -0.203 1.952
H8 -0.967 -0.833 -1.723
H9 -1.275 0.921 -2.100
H10 -2.201 -0.593 0.446
H11 -2.522 1.160 0.073
H12 -0.066 1.593 -0.017
H13 0.147 -1.446 0.367
H14 2.528 -1.092 -0.205
H15 2.340 0.679 0.038

COc1ccc([C@H]2O[C@@H]2C(=O)O)cc1:

atom x y z
C1 4.397 0.441 -0.764
O2 3.573 0.485 0.386
C3 2.257 0.210 0.211
C4 1.466 0.278 1.363
C5 0.112 0.017 1.292
C6 -0.481 -0.322 0.072
C7 -1.933 -0.580 -0.031
O8 -2.612 -1.010 1.160
C9 -2.930 0.280 0.631
C10 -4.300 0.405 0.035
O11 -4.744 1.444 -0.360
O12 -4.970 -0.754 -0.043
C13 0.312 -0.399 -1.063
C14 1.679 -0.131 -1.007
H15 5.392 0.710 -0.429
H16 4.415 -0.561 -1.197
H17 4.060 1.156 -1.516
H18 1.940 0.534 2.300
H19 -0.491 0.054 2.188
H20 -2.257 -1.099 -0.927
H21 -2.587 1.131 1.203
H22 -4.434 -1.422 0.412
H23 -0.133 -0.670 -2.011
H24 2.268 -0.199 -1.908

CS/C=C\C=N\CC#N:

atom x y z
C1 1.012 0.821 -3.613
S2 -0.026 0.641 -2.151
C3 0.871 -0.596 -1.311
C4 0.659 -0.983 -0.042
C5 -0.324 -0.372 0.830
N6 -0.521 -0.814 2.011
C7 -1.530 -0.115 2.786
C8 -0.943 0.428 4.018
N9 -0.491 0.873 4.984
H10 1.080 -0.120 -4.151
H11 0.525 1.559 -4.246
H12 2.000 1.180 -3.343
H13 1.634 -1.088 -1.902
H14 1.244 -1.790 0.376
H15 -0.880 0.489 0.440
H16 -2.004 0.709 2.239
H17 -2.306 -0.824 3.074

CCCC(=O)COC:

atom x y z
C1 -0.241 0.794 -3.143
C2 0.158 1.366 -1.790
C3 -0.008 0.345 -0.680
C4 0.380 0.869 0.676
O5 0.766 2.001 0.865
C6 0.279 -0.071 1.863
O7 -0.199 -1.333 1.473
C8 -0.299 -2.207 2.576
H9 0.369 -0.072 -3.398
H10 -0.122 1.532 -3.934
H11 -1.283 0.473 -3.140
H12 -0.442 2.247 -1.560
H13 1.193 1.706 -1.813
H14 0.582 -0.556 -0.869
H15 -1.039 -0.013 -0.613
H16 -0.382 0.395 2.603
H17 1.276 -0.146 2.313
H18 -0.667 -3.157 2.202
H19 -0.996 -1.817 3.323
H20 0.676 -2.356 3.049

CC(=O)O/N=C/C=C\O:

atom x y z
C1 1.534 -1.748 2.364
C2 1.263 -1.201 0.994
O3 1.885 -1.420 0.000
O4 0.162 -0.385 1.055
N5 -0.154 0.169 -0.197
C6 -1.195 0.919 -0.106
C7 -1.687 1.586 -1.284
C8 -1.100 1.459 -2.496
O9 -0.023 0.730 -2.769
H10 0.669 -2.306 2.716
H11 1.709 -0.932 3.060
H12 2.402 -2.394 2.319
H13 -1.696 1.046 0.848
H14 -2.559 2.212 -1.197
H15 -1.490 1.972 -3.364
H16 0.279 0.294 -1.944

C=C[C@H](OC/C=C\OC(F)(F)F)C(F)F:

atom x y z
C1 -2.202 -0.725 2.472
C2 -0.892 -0.519 2.376
C3 -0.085 -0.838 1.152
O4 -0.899 -1.404 0.150
C5 -0.597 -0.953 -1.169
C6 -1.024 0.467 -1.360
C7 -0.215 1.469 -1.681
O8 1.138 1.238 -1.879
C9 1.875 2.326 -2.179
F10 1.804 3.258 -1.229
F11 1.480 2.900 -3.317
F12 3.128 1.945 -2.308
C13 1.007 -1.838 1.490
F14 1.801 -2.042 0.407
F15 1.800 -1.341 2.474
H16 -2.761 -1.139 1.647
H17 -2.733 -0.478 3.379
H18 -0.332 -0.108 3.207
H19 0.412 0.071 0.793
H20 0.461 -1.079 -1.388
H21 -1.168 -1.609 -1.824
H22 -2.066 0.709 -1.208
H23 -0.539 2.490 -1.813
H24 0.608 -2.800 1.807

CP(C)C[C@H](O)[C@H](O)CC(=O)O:

atom x y z
C1 -2.311 0.562 2.279
P2 -2.539 -0.472 0.781
C3 -2.982 -2.068 1.565
C4 -0.776 -0.824 0.369
C5 -0.151 0.319 -0.416
O6 -0.812 0.522 -1.655
C7 1.307 0.048 -0.746
O8 1.989 -0.075 0.488
C9 1.891 1.169 -1.590
C10 3.336 0.938 -1.912
O11 4.031 0.069 -1.438
O12 3.811 1.826 -2.799
H13 -1.661 0.075 3.008
H14 -3.279 0.758 2.736
H15 -1.874 1.521 2.002
H16 -3.974 -1.994 2.008
H17 -2.266 -2.344 2.341
H18 -3.007 -2.851 0.809
H19 -0.195 -1.018 1.273
H20 -0.752 -1.722 -0.255
H21 -0.182 1.238 0.185
H22 -1.760 0.482 -1.487
H23 1.360 -0.890 -1.310
H24 2.902 -0.287 0.266
H25 1.819 2.118 -1.052
H26 1.335 1.286 -2.519
H27 4.744 1.613 -2.930